Relaxed molecules: computed positions (Å); atoms in the order of the SMILES, hydrogens last

C[C@H]1CO[C@H](P(=O)(O)O)C1:

atom x y z
C1 0.106 -0.655 -2.640
C2 -0.113 -0.092 -1.249
C3 -1.495 -0.375 -0.686
O4 -1.378 -0.233 0.736
C5 0.004 -0.409 1.112
P6 0.479 1.170 1.875
O7 0.913 2.197 0.931
O8 1.569 0.802 2.968
O9 -0.776 1.490 2.782
C10 0.770 -0.718 -0.170
H11 -0.586 -0.214 -3.357
H12 1.117 -0.451 -2.987
H13 -0.043 -1.736 -2.647
H14 0.053 0.986 -1.241
H15 -1.807 -1.397 -0.921
H16 -2.260 0.319 -1.027
H17 0.071 -1.205 1.855
H18 2.350 1.349 2.849
H19 -1.583 1.277 2.296
H20 0.830 -1.798 -0.317
H21 1.778 -0.309 -0.166

C[C@H](N)C(=O)NCO:

atom x y z
C1 -0.821 -0.828 -1.805
C2 0.490 -0.372 -1.183
N3 1.197 -1.523 -0.624
C4 0.176 0.655 -0.105
O5 -0.225 1.775 -0.393
N6 0.334 0.246 1.172
C7 -0.096 1.120 2.237
O8 -1.474 1.378 2.207
H9 -0.630 -1.495 -2.644
H10 -1.421 -1.359 -1.066
H11 -1.382 0.032 -2.163
H12 1.069 0.166 -1.939
H13 2.179 -1.317 -0.495
H14 1.140 -2.306 -1.260
H15 0.499 -0.738 1.315
H16 0.121 0.637 3.185
H17 0.469 2.048 2.158
H18 -1.624 1.885 1.402

CNC(=S)N[C@H]1CO1:

atom x y z
C1 -1.131 -2.406 0.289
N2 -0.558 -1.090 0.102
C3 0.375 -0.594 0.936
S4 0.924 -1.363 2.299
N5 0.861 0.635 0.561
C6 0.115 1.514 -0.257
C7 0.820 2.420 -1.153
O8 0.160 1.258 -1.664
H9 -1.928 -2.533 -0.439
H10 -0.384 -3.189 0.158
H11 -1.537 -2.491 1.293
H12 -0.620 -0.680 -0.815
H13 1.523 1.026 1.209
H14 -0.884 1.760 0.089
H15 1.901 2.372 -1.182
H16 0.365 3.361 -1.425